Computed bonds broken and formed (isolated molecules, 298.15 K, bond dissociation enthalpies in kcal/mol, ±0.5 kcal/mol)

CC(C)C1(F)CCCO1 + CCl (chloromethane) → C (methane) + CC(C)C1(F)CC(Cl)CO1; broken H-C in CC(C)C1(F)CCCO1 98.5, C-Cl in CCl (chloromethane) 83.6; formed H-C in C (methane) 104.7, C-Cl in CC(C)C1(F)CC(Cl)CO1 82.5; ΔH 182.1 - 187.2 = -5.1 kcal/mol

CC(C)C1CC1C + Cl (hydrogen chloride) → CC1CC1C(C)(C)Cl + [H][H] (hydrogen); broken C-H in CC(C)C1CC1C 95.8, Cl-H in Cl (hydrogen chloride) 103.0; formed C-Cl in CC1CC1C(C)(C)Cl 83.7, H-H in [H][H] (hydrogen) 104.1; ΔH 198.8 - 187.8 = 11.0 kcal/mol

CC(C)C1CCCCS1 + OO (hydrogen peroxide) → OC1CCCCS1 + CC(C)O (2-propanol); broken C-C in CC(C)C1CCCCS1 80.4, O-O in OO (hydrogen peroxide) 50.1; formed C-O in OC1CCCCS1 90.9, C-O in CC(C)O (2-propanol) 95.4; ΔH 130.5 - 186.3 = -55.8 kcal/mol

CC(C)C1CCCSC1 + OO (hydrogen peroxide) → CC(C)O (2-propanol) + OC1CCCSC1; broken C-C in CC(C)C1CCCSC1 84.4, O-O in OO (hydrogen peroxide) 50.1; formed C-O in CC(C)O (2-propanol) 95.4, C-O in OC1CCCSC1 96.1; ΔH 134.5 - 191.5 = -57.0 kcal/mol